**Reaction enthalpies from bond strengths (computed, isolated molecules, 298.15 K, bond dissociation enthalpies in kcal/mol, from a machine-learned potential, ±0.5 kcal/mol)**

O=CCCCB(O)O + hydrogen chloride (Cl) → O=CCCl + CCB(O)O: ΔH 11.7 kcal/mol
  broken: C-C in O=CCCCB(O)O 82.7, Cl-H in hydrogen chloride (Cl) 103.0
  formed: C-Cl in O=CCCl 74.6, C-H in CCB(O)O 99.4

CC1CCOCC1 + hydrogen bromide (Br) → bromomethane (CBr) + C1CCOCC1: ΔH 5.3 kcal/mol
  broken: C-C in CC1CCOCC1 87.3, Br-H in hydrogen bromide (Br) 87.2
  formed: C-Br in bromomethane (CBr) 70.2, C-H in C1CCOCC1 99.0

C=CCC#COC(C)=O + hydrogen sulfide (S) → C=CS + CC#COC(C)=O: ΔH 3.3 kcal/mol
  broken: C-C in C=CCC#COC(C)=O 89.9, S-H in hydrogen sulfide (S) 90.9
  formed: C-S in C=CS 86.2, C-H in CC#COC(C)=O 91.3